**Geometry, calculated (isolated molecules, Å, at the energy minimum)**

26
C10H14O2
O 1.062 2.376 -2.383
O -2.002 -1.168 1.619
H -0.054 -1.321 -1.277
C -0.075 -0.256 -1.508
H 2.693 1.874 -1.327
C 1.887 1.353 -1.842
C -0.793 -0.572 1.396
H 0.406 1.961 -2.947
H 2.332 0.758 -2.645
C 0.192 -1.304 1.978
H -0.088 -0.171 -2.597
C -0.445 -2.424 2.607
C -0.820 0.673 0.579
H -2.634 -2.864 2.623
C 1.149 0.444 -0.870
H 1.243 -1.077 1.966
H -1.539 1.336 -1.333
H -1.464 1.402 1.074
C -1.300 0.386 -0.852
H 1.226 1.151 1.218
C -1.768 -2.287 2.358
H -2.186 -0.246 -0.880
H 1.866 -0.309 -0.536
C 0.588 1.224 0.339
H 0.505 2.277 0.071
H 0.019 -3.215 3.168

Structure: OC[C@@H]1CC[C@@H](c2ccco2)C1

22
C7H13ClO
H -1.060 0.732 -2.500
C -0.823 0.206 1.388
Cl 2.450 -0.137 -1.946
H -1.831 0.097 0.976
H 0.505 -1.069 -2.849
C 0.178 -0.929 -0.678
H 1.386 -0.905 2.385
H 0.656 2.272 -0.565
H -0.611 -1.904 1.797
H 0.429 1.603 -2.853
H -1.324 -0.976 3.111
C 0.174 0.301 0.241
C 0.667 -0.397 -2.013
H 0.778 -1.760 -0.311
O 0.675 -0.835 3.024
H -0.807 1.135 1.963
H 1.177 0.421 0.654
C -0.096 1.498 -0.705
C -0.050 0.938 -2.139
H -0.847 -1.288 -0.820
C -0.561 -0.952 2.335
H -1.066 1.949 -0.496

Structure: OCC[C@@H]1CC[C@@H](Cl)C1

22
C7H13ClO
C -0.696 0.853 0.475
H 2.137 -0.924 3.123
H 1.100 0.785 -2.109
H -0.069 -1.021 2.373
C 0.490 0.077 -0.134
H -2.175 2.164 -0.515
H -0.343 -1.892 0.077
Cl -2.381 -0.271 -1.964
H 0.817 -2.535 2.132
H 0.315 -0.786 -2.164
C -1.018 0.912 -1.888
C 0.303 0.183 -1.669
H -1.501 0.162 0.732
C -1.167 1.776 -0.646
H 1.405 -1.872 -0.150
O 1.988 -0.821 2.183
H -0.419 1.395 1.377
H 1.417 0.578 0.144
C 0.576 -1.365 0.350
H -0.482 2.622 -0.749
H -1.070 1.460 -2.823
C 0.772 -1.481 1.846

Structure: OCC[C@@H]1CC[C@H](Cl)C1

35
C14H17F3O
C -1.140 1.508 5.176
H -1.639 -1.487 -2.531
C 0.863 0.662 -0.201
C 0.369 0.882 1.203
C -0.409 -1.991 -4.192
C -0.892 -0.994 -3.161
H -1.396 -0.175 -3.679
H -1.257 -2.354 -4.779
C -0.587 1.288 3.801
H 1.604 -2.127 -1.998
H 0.951 0.064 -2.914
F -1.072 0.400 5.924
C -0.307 -0.134 1.886
C -0.289 0.537 -1.222
C 1.697 -0.639 -0.389
H 0.819 -1.949 -5.708
H 2.685 -0.382 -0.769
H 0.054 -2.850 -3.699
C 0.942 -1.478 -1.426
H -0.587 1.504 -1.629
F -0.489 2.473 5.834
C 0.216 -0.440 -2.281
H -1.296 -0.736 3.691
O 0.534 -1.333 -5.031
H 0.234 3.260 3.633
H 1.843 -1.167 0.552
F -2.433 1.867 5.142
C 0.079 2.311 3.141
H -0.459 -1.092 1.404
H 1.079 2.899 1.341
C -0.783 0.061 3.172
H 1.481 1.519 -0.473
H -1.166 0.104 -0.731
H 0.197 -2.113 -0.935
C 0.554 2.102 1.850

Structure: OCC[C@@H]1CC[C@H](c2ccc(C(F)(F)F)cc2)C1

32
C13H17ClO
O 2.907 0.839 2.283
H 2.922 1.178 3.179
H -1.165 0.892 -1.755
C -3.062 -0.495 -0.706
H 3.781 0.898 -0.197
Cl -4.891 -2.901 1.903
C -4.044 -1.220 -0.036
C 0.272 -0.724 -1.850
H -0.072 -0.875 -2.872
C -1.399 -1.314 0.807
C -2.363 -2.042 1.490
H 0.292 -1.702 -1.364
C -0.665 0.221 -1.055
C 1.652 -0.082 -1.752
H 3.647 2.628 1.531
C 2.809 1.941 1.387
H 1.773 -0.417 0.355
C 2.826 1.399 -0.026
C -3.682 -1.990 1.058
C 0.287 1.053 -0.152
H -0.046 1.068 0.885
H 2.463 -0.776 -1.971
H 2.772 2.245 -0.718
H -2.100 -2.646 2.346
C -1.730 -0.530 -0.302
C 1.683 0.440 -0.318
H 0.307 2.089 -0.500
H 1.733 0.760 -2.447
H -0.371 -1.356 1.146
H -5.075 -1.187 -0.354
H -3.344 0.110 -1.559
H 1.882 2.495 1.565

Structure: OCC[C@@H]1CC[C@@H](c2ccc(Cl)cc2)C1

31
C12H17NO
C 0.825 1.311 1.223
C -0.809 -2.008 2.044
C -0.275 1.262 0.132
C -0.077 -0.893 1.316
C 1.089 0.606 -1.894
H -2.060 -2.655 0.418
C -1.335 -3.083 1.118
C 0.429 0.227 2.220
H -0.551 -4.323 -0.168
C 0.275 1.531 -1.240
C 1.597 0.910 -3.149
H 2.228 0.199 -3.666
H -1.654 -1.587 2.598
H -1.944 -0.020 0.683
H -1.009 -0.661 -0.660
H 0.390 3.866 -3.692
H 0.784 -1.328 0.801
C -0.930 -0.137 0.291
H 0.922 2.303 1.661
H 1.251 -0.081 2.866
H -0.388 0.576 2.860
C 0.024 2.725 -1.908
H 1.324 -0.348 -1.438
H -0.141 -2.471 2.773
H -1.018 2.032 0.346
C 0.581 2.940 -3.165
H 1.788 1.054 0.776
N 1.360 2.058 -3.793
H -1.842 -3.859 1.697
H -0.603 3.484 -1.459
O -0.229 -3.631 0.410

Structure: OCC[C@@H]1CC[C@@H](c2ccncc2)C1